Conformers of C=C(/C=C/C=O)Cc1ccccc1 (computed, isolated molecules, atoms numbered as in the SMILES, hydrogens last, from a machine-learned potential, ±0.1 kcal/mol)

conformer: shape | relative energy (kcal/mol)
1: C1-C2-C3-C4 -180°; C3-C4-C5-O6 180°; C1-C2-C7-C8 0°; C2-C7-C8-C9 -89° | 0.00
2: C1-C2-C3-C4 -178°; C3-C4-C5-O6 -178°; C1-C2-C7-C8 -109°; C2-C7-C8-C9 -130° | 0.27
3: C1-C2-C3-C4 -180°; C3-C4-C5-O6 0°; C1-C2-C7-C8 0°; C2-C7-C8-C9 89° | 1.98
4: C1-C2-C3-C4 179°; C3-C4-C5-O6 -2°; C1-C2-C7-C8 -112°; C2-C7-C8-C9 -140° | 2.02
5: C1-C2-C3-C4 -32°; C3-C4-C5-O6 -179°; C1-C2-C7-C8 -116°; C2-C7-C8-C9 -118° | 2.66